Acidities of O=CC(COC(F)(F)F)c1ccncc1 (computed, gas phase, 298.15 K, ±0.6 kcal/mol):

ion formed                   atom  deprotonation enthalpy (kcal/mol)
O=C[C-](COC(F)(F)F)c1ccncc1  C     328.0